**Conformers (calculated, gas phase, atoms numbered as in the SMILES, hydrogens last, ±0.4 kJ/mol)**

CC#C[SiH2]OCCC

conformer	shape	energy above the lowest (kJ/mol)
1	C3-Si4-O5-C6 -59°; Si4-O5-C6-C7 177°; O5-C6-C7-C8 -63°	0.00
2	C3-Si4-O5-C6 60°; Si4-O5-C6-C7 177°; O5-C6-C7-C8 -61°	0.08
3	C3-Si4-O5-C6 61°; Si4-O5-C6-C7 177°; O5-C6-C7-C8 -61°	0.10
4	C3-Si4-O5-C6 -60°; Si4-O5-C6-C7 -170°; O5-C6-C7-C8 -63°	0.20
5	C3-Si4-O5-C6 -61°; Si4-O5-C6-C7 -179°; O5-C6-C7-C8 179°	0.97

NC[C@@H]1CCC[C@@H](Cl)C1

conformer	shape	energy above the lowest (kJ/mol)
1	H10-N1-C2-C3 66°; N1-C2-C3-C4 -176°; C2 on C3 equatorial; Cl8 on C7 axial	0.00
2	H10-N1-C2-C3 166°; N1-C2-C3-C4 61°; C2 on C3 equatorial; Cl8 on C7 axial	0.79
3	H10-N1-C2-C3 -64°; N1-C2-C3-C4 -174°; C2 on C3 equatorial; Cl8 on C7 axial	1.05
4	H10-N1-C2-C3 -58°; N1-C2-C3-C4 62°; C2 on C3 equatorial; Cl8 on C7 axial	3.50
5	H10-N1-C2-C3 64°; N1-C2-C3-C4 -63°; C2 on C3 axial; Cl8 on C7 equatorial	7.05

O=N[C@@H](CCO)Cc1ccncc1

conformer	shape	energy above the lowest (kJ/mol)
1	O1-N2-C3-C4 117°; N2-C3-C4-C5 -72°; C3-C4-C5-O6 -65°; C4-C5-O6-H19 170°; N2-C3-C7-C8 67°	0.00
2	O1-N2-C3-C4 137°; N2-C3-C4-C5 -68°; C3-C4-C5-O6 -63°; C4-C5-O6-H19 177°; N2-C3-C7-C8 180°	0.14
3	O1-N2-C3-C4 -3°; N2-C3-C4-C5 -158°; C3-C4-C5-O6 -65°; C4-C5-O6-H19 -176°; N2-C3-C7-C8 -71°	1.04
4	O1-N2-C3-C4 102°; N2-C3-C4-C5 174°; C3-C4-C5-O6 53°; C4-C5-O6-H19 175°; N2-C3-C7-C8 65°	2.13
5	O1-N2-C3-C4 127°; N2-C3-C4-C5 -68°; C3-C4-C5-O6 -179°; C4-C5-O6-H19 -179°; N2-C3-C7-C8 175°	2.84

CC(C)(C)[C@@H](O)/C=C\C(=O)C1CCC1

conformer	shape	energy above the lowest (kJ/mol)
1	C1-C2-C5-O6 60°; C2-C5-O6-H25 -165°; C2-C5-C7-C8 166°; C7-C8-C9-O10 21°; C8-C9-C11-C12 175°; hydrogen bond O6-H···O10 1.96 Å	0.00
2	C1-C2-C5-O6 -59°; C2-C5-O6-H25 -165°; C2-C5-C7-C8 167°; C7-C8-C9-O10 19°; C8-C9-C11-C12 -83°; hydrogen bond O6-H···O10 1.96 Å	1.05
3	C1-C2-C5-O6 -59°; C2-C5-O6-H25 -165°; C2-C5-C7-C8 165°; C7-C8-C9-O10 22°; C8-C9-C11-C12 177°; hydrogen bond O6-H···O10 1.97 Å	1.28
4	C1-C2-C5-O6 -62°; C2-C5-O6-H25 82°; C2-C5-C7-C8 -99°; C7-C8-C9-O10 2°; C8-C9-C11-C12 -72°; hydrogen bond O6-H···O10 1.74 Å	1.99
5	C1-C2-C5-O6 61°; C2-C5-O6-H25 -165°; C2-C5-C7-C8 165°; C7-C8-C9-O10 21°; C8-C9-C11-C12 45°; hydrogen bond O6-H···O10 1.97 Å	5.55

CO[C@@H]1[C@@H](C(=O)O)[C@]1(Br)CN

conformer	shape	energy above the lowest (kJ/mol)
1	C1-O2-C3-C4 158°; C3-C4-C5-O6 10°; C4-C5-O7-H17 -179°; C4-C8-C10-N11 76°; C8-C10-N11-H20 -58°	0.00
2	C1-O2-C3-C4 162°; C3-C4-C5-O6 10°; C4-C5-O7-H17 -179°; C4-C8-C10-N11 -156°; C8-C10-N11-H20 178°	0.05
3	C1-O2-C3-C4 -82°; C3-C4-C5-O6 -170°; C4-C5-O7-H17 177°; C4-C8-C10-N11 -149°; C8-C10-N11-H20 58°	1.20
4	C1-O2-C3-C4 -81°; C3-C4-C5-O6 17°; C4-C5-O7-H17 -180°; C4-C8-C10-N11 74°; C8-C10-N11-H20 -179°	2.78
5	C1-O2-C3-C4 161°; C3-C4-C5-O6 -175°; C4-C5-O7-H17 177°; C4-C8-C10-N11 -157°; C8-C10-N11-H20 -66°	4.11

CO[C@@H]1[C@H](C(=O)O)[C@@]1(Br)CN

conformer	shape	energy above the lowest (kJ/mol)
1	C1-O2-C3-C4 156°; C3-C4-C5-O6 178°; C4-C5-O7-H17 1°; C4-C8-C10-N11 -77°; C8-C10-N11-H20 56°; hydrogen bond O7-H···O2 1.78 Å	0.00
2	C1-O2-C3-C4 157°; C3-C4-C5-O6 177°; C4-C5-O7-H17 1°; C4-C8-C10-N11 150°; C8-C10-N11-H20 68°; hydrogen bond O7-H···O2 1.77 Å	0.86
3	C1-O2-C3-C4 157°; C3-C4-C5-O6 177°; C4-C5-O7-H17 0°; C4-C8-C10-N11 43°; C8-C10-N11-H20 -140°; hydrogen bond O7-H···O2 1.78 Å	4.02
4	C1-O2-C3-C4 156°; C3-C4-C5-O6 175°; C4-C5-O7-H17 2°; C4-C8-C10-N11 -72°; C8-C10-N11-H20 -179°; hydrogen bond O7-H···O2 1.78 Å	7.09
5	C1-O2-C3-C4 155°; C3-C4-C5-O6 176°; C4-C5-O7-H17 0°; C4-C8-C10-N11 150°; C8-C10-N11-H20 -77°; hydrogen bond O7-H···O2 1.78 Å	9.57